Proton affinities of Oc1ccc(C2CC2)s1 (calculated, isolated molecules, 298.15 K, ±0.5 kcal/mol)

| ion formed | atom | proton affinity (kcal/mol) |
| --- | --- | --- |
| [OH2+]c1ccc(C2CC2)s1 | O | 175.8 |